Reaction thermochemistry, computed (gas phase, 298.15 K, from a machine-learned potential, ±3 kJ/mol):

reaction: heat of reaction (kJ/mol), Gibbs energy of reaction (kJ/mol)
C#CCC(N)CN(C)C + C -> C#CCC(C)N + CN(C)C: 18.1, 12.4
C#CCC(N)CN(C)C + [H][H] -> C=CCC(N)CN(C)C: -164.1, -127.3
C#CCC(N)CN(C)C + ClCl -> C#CC(Cl)C(N)CN(C)C + Cl: -114.3, -111.2
C#CCC(N)CN(C)C + C -> C#CCC + CN(C)CCN: 29.1, 19.4
C#CCC(N)CN(C)C + ClCl -> C#CCC(N)(Cl)CN(C)C + Cl: -141.9, -137.7